# Calculated electron affinities of radicals (gas phase, 298.15 K, from a machine-learned potential, ±0.019 eV)

radical: anion; electron affinity (eV)
- [NH]C(O)CC(F)F: [NH-]C(O)CC(F)F; 1.833
- NC([O])CC(F)F: NC([O-])CC(F)F; 2.628